Calculated isomers (gas phase, 298.15 K)

**C13H15NO2 (±3 kJ/mol)**

isomer: relative enthalpy (kJ/mol)
NC(=O)CC(=O)/C=C/CCc1ccccc1: 0.0
NC(=O)C/C=C/C(=O)CCc1ccccc1: 4.0
CC(=O)NCC(=O)/C=C/Cc1ccccc1: 21.4
CC(=O)NC/C=C/C(=O)Cc1ccccc1: 27.0
C=CCCC(=O)/C=C(\O)c1ccc(N)cc1: 53.2
C=CC/C(O)=C/C(=O)Cc1ccc(N)cc1: 64.1
C=C(C)CC(=O)C(=O)Cc1ccc(N)cc1: 71.5
C=CCCC(=O)C(=O)Cc1ccc(N)cc1: 85.9
Nc1ccc(CC(=O)C(=O)CC2CC2)cc1: 111.2
C=C[C@@H](O/C=C\NC(C)=O)c1ccccc1: 119.6
O=C(Cc1ccncc1)C(=O)CC1CCC1: 133.6
C=C[C@@H](O/C=C\c1ccc(N)cc1)C(C)=O: 152.3

**C17H24N2O2S (±1.3 kJ/mol)**

O=C[C@@](O)(c1cnccc1S)[C@@]12CCCC[C@@H]1CCCCN2: 0.0
O=C[C@@](O)(c1cnccc1S)[C@]12CCCC[C@H]1CCCCN2: 12.6
O=C[C@@](O)(c1cnccc1S)[C@]12CCCC[C@@H]1CCCCN2: 18.2
O=C[C@@](O)(c1cnccc1S)[C@@]12CCCC[C@H]1CCCCN2: 21.3

**C5H11NO (±0.7 kJ/mol)**

C/C=N/CCCO: 0.0
C/C=N\CCCO: 14.7

**C14H23F3OS (±3 kJ/mol)**

CSCCO[C@@]1(C)C[C@@H]2CCC[C@H]2C[C@H]1C(F)(F)F: 0.0
CC(C)[C@@H]1CCS[C@@H]2OC[C@H](C(F)(F)F)CC[C@@H]2C1: 20.8